Calculated conformers (gas phase, atoms numbered as in the SMILES, hydrogens last, ±0.4 kJ/mol)

OC[C@@H]1C[C@H]2CCC[C@H]2O1

conformer: shape, energy above the lowest (kJ/mol)
1: H11-O1-C2-C3 -39°; O1-C2-C3-C4 168°; hydrogen bond O1-H···O10 2.22 Å, 0.0
2: H11-O1-C2-C3 -52°; O1-C2-C3-C4 176°, 2.4
3: H11-O1-C2-C3 173°; O1-C2-C3-C4 48°, 9.5
4: H11-O1-C2-C3 -71°; O1-C2-C3-C4 -67°, 9.8
5: H11-O1-C2-C3 -176°; O1-C2-C3-C4 -67°, 10.1

OC[C@@H]1C[C@@H]2CCCC[C@@H]2N1

1: H12-O1-C2-C3 176°; O1-C2-C3-C4 61°; C4 on C5 equatorial; N11 on C10 axial, 0.0
2: H12-O1-C2-C3 38°; O1-C2-C3-C4 62°; hydrogen bond O1-H···N11 2.19 Å, 3.4
3: H12-O1-C2-C3 38°; O1-C2-C3-C4 61°; hydrogen bond O1-H···N11 2.20 Å, 4.2
4: H12-O1-C2-C3 -66°; O1-C2-C3-C4 -64°; C4 on C5 equatorial; N11 on C10 axial, 7.3
5: H12-O1-C2-C3 61°; O1-C2-C3-C4 -65°; C4 on C5 equatorial; N11 on C10 axial, 7.7